Computed conformers of C[S@](=O)c1cc(C(=O)O)n[nH]1 (isolated molecules, atoms numbered as in the SMILES, hydrogens last, ±0.4 kJ/mol)

conformer: shape | ΔE (kJ/mol)
1: C1-S2-C4-C5 -72°; C5-C6-C7-O8 1°; C6-C7-O9-H16 0°; hydrogen bond O9-H···N10 2.13 Å | 0.00
2: C1-S2-C4-C5 -70°; C5-C6-C7-O8 1°; C6-C7-O9-H16 180° | 2.99
3: C1-S2-C4-C5 -71°; C5-C6-C7-O8 -179°; C6-C7-O9-H16 -180° | 7.07
4: C1-S2-C4-C5 43°; C5-C6-C7-O8 -1°; C6-C7-O9-H16 -180° | 18.31